# Calculated reaction enthalpies from bond strengths (gas phase, 298.15 K, bond dissociation enthalpies in kJ/mol, ±3 kJ/mol)

CS(=O)(=O)CNC(=O)CC=[N+]=[N-] + N (ammonia) → [N-]=[N+]=CCN + CS(=O)(=O)CNC=O: ΔH 57.6 kJ/mol
  broken: C-C in CS(=O)(=O)CNC(=O)CC=[N+]=[N-] 292.7, N-H in N (ammonia) 448.6
  formed: C-N in [N-]=[N+]=CCN 283.6, C-H in CS(=O)(=O)CNC=O 400.1

C=CC(C#CC)CC(C=C)c1cccs1 + OO (hydrogen peroxide) → C=CC(O)C#CC + C=CC(CO)c1cccs1: ΔH -198.7 kJ/mol
  broken: C-C in C=CC(C#CC)CC(C=C)c1cccs1 290.4, O-O in OO (hydrogen peroxide) 209.5
  formed: C-O in C=CC(O)C#CC 299.0, C-O in C=CC(CO)c1cccs1 399.6